# Computed proton affinities of C=CCOC(=O)NCC(F)(F)F (gas phase, 298.15 K, ±2 kJ/mol)

ion formed	atom	proton affinity (kJ/mol)
C=CCOC(=[OH+])NCC(F)(F)F	O	850.8
C=CC[OH+]C(=O)NCC(F)(F)F	O	745.2